Geometry and vibrations of c1ccc(CCC2CC2)cc1, C11H14, computed (isolated molecules, Å, at the energy minimum)

Harmonic vibrations (cm^-1): 32, 46, 77, 149, 191, 277, 342, 383, 411, 450, 505, 578, 629, 711, 751, 771, 774, 801, 834, 859, 897, 909, 934, 949, 987, 1004, 1016, 1023, 1037, 1046, 1051, 1074, 1104, 1139, 1153, 1172, 1198, 1200, 1205, 1228, 1235, 1276, 1331, 1351, 1359, 1372, 1432, 1473, 1486, 1487, 1495, 1520, 1533, 1633, 1654, 3021, 3038, 3065, 3087, 3138, 3145, 3166, 3166, 3172, 3186, 3194, 3207, 3224, 3238
Zero-point energy: 138.1 kcal/mol
Entropy at 298.15 K (vibrations below 60 cm^-1 counted as 60): 416.0 J/(mol K)
Rotational constants (GHz): 2.363, 0.612, 0.565

25
C11H14
H 0.062 4.055 2.024
C 0.709 -1.536 -0.340
C -0.095 0.251 1.249
C -0.982 -1.523 -2.297
C 1.084 2.169 2.146
H -1.154 -1.528 0.734
H 0.256 -1.791 1.751
C 0.018 2.997 1.808
H 1.959 2.582 2.627
C -1.157 1.091 0.916
C 1.025 0.809 1.868
H -1.350 -2.458 -1.900
C 0.392 -1.526 -2.917
C 0.172 -0.879 -1.582
H 0.561 -0.891 -3.773
H 0.930 -2.462 -2.932
H -1.736 -0.889 -2.739
C -0.123 -1.214 0.907
H 1.857 0.169 2.134
H 0.176 0.203 -1.571
C -1.103 2.454 1.193
H -2.030 0.672 0.433
H 1.744 -1.225 -0.173
H 0.722 -2.618 -0.490
H -1.936 3.089 0.926